## Conformers of NC1=C[C@H](c2ccncc2)C1, computed (isolated molecules, atoms numbered as in the SMILES, hydrogens last, from a machine-learned potential, ±0.4 kJ/mol)

| conformer | shape | relative energy (kJ/mol) |
| --- | --- | --- |
| 1 | H12-N1-C2-C3 153°; C3-C4-C5-C6 151° | 0.0 |
| 2 | H12-N1-C2-C3 -22°; C3-C4-C5-C6 -35° | 0.3 |